Conformers of CC(=O)[C@@H]1[C@@H]2[C@@H](CS[C@@H](S(=O)(=O)Nc3n[nH]cc3N)[C@@H]2O)C[C@@H]1F (computed, gas phase, atoms numbered as in the SMILES, hydrogens last, machine-learned potential, ±0.1 kcal/mol)

conformer: shape, ΔE (kcal/mol)
1: C1-C2-C4-C5 168°; S8-C9-S10-O11 170°; C9-S10-N13-C14 66°; S10-N13-C14-N15 -121°; C17-C18-N19-H37 159°; hydrogen bond N19-H···O11 2.04 Å, 0.00
2: C1-C2-C4-C5 -150°; S8-C9-S10-O11 67°; C9-S10-N13-C14 63°; S10-N13-C14-N15 -108°; C17-C18-N19-H37 158°; hydrogen bond N19-H···O12 2.16 Å; hydrogen bond O21-H···N15 1.92 Å, 0.65
3: C1-C2-C4-C5 -162°; S8-C9-S10-O11 173°; C9-S10-N13-C14 71°; S10-N13-C14-N15 -118°; C17-C18-N19-H37 -77°; C4 on C5 equatorial; C22 on C6 axial; S10 on C9 axial; O21 on C20 axial; hydrogen bond N19-H···O11 2.05 Å, 1.52
4: C1-C2-C4-C5 167°; S8-C9-S10-O11 -68°; C9-S10-N13-C14 49°; S10-N13-C14-N15 -154°; C17-C18-N19-H37 -28°; hydrogen bond N19-H···O11 2.01 Å, 2.94
5: C1-C2-C4-C5 101°; S8-C9-S10-O11 51°; C9-S10-N13-C14 141°; S10-N13-C14-N15 103°; C17-C18-N19-H37 -47°; hydrogen bond O21-H···O3 2.07 Å, 3.06